Calculated conformers of COCC(=O)Nc1cccc(OC)c1 (isolated molecules, atoms numbered as in the SMILES, hydrogens last, from a machine-learned potential, ±0.004 eV)

conformer,shape,relative energy (eV)
1,C1-O2-C3-C4 -178°; O2-C3-C4-O5 -178°; C3-C4-N6-C7 179°; C4-N6-C7-C8 -177°; C10-C11-O12-C13 -179°; hydrogen bond N6-H···O2 2.04 Å,0.000
2,C1-O2-C3-C4 -82°; O2-C3-C4-O5 163°; C3-C4-N6-C7 -178°; C4-N6-C7-C8 177°; C10-C11-O12-C13 180°; hydrogen bond N6-H···O2 2.13 Å,0.022
3,C1-O2-C3-C4 -177°; O2-C3-C4-O5 -178°; C3-C4-N6-C7 180°; C4-N6-C7-C8 1°; C10-C11-O12-C13 0°; hydrogen bond N6-H···O2 2.04 Å,0.040
4,C1-O2-C3-C4 180°; O2-C3-C4-O5 180°; C3-C4-N6-C7 -180°; C4-N6-C7-C8 180°; C10-C11-O12-C13 0°; hydrogen bond N6-H···O2 2.03 Å,0.041
5,C1-O2-C3-C4 82°; O2-C3-C4-O5 -163°; C3-C4-N6-C7 178°; C4-N6-C7-C8 3°; C10-C11-O12-C13 -1°; hydrogen bond N6-H···O2 2.13 Å,0.062